# Calculated enthalpies of homolysis of CCOC=CC(C)C (isolated molecules, 298.15 K, ±0.5 kcal/mol)

bond: radicals formed, enthalpy of homolysis (kcal/mol)
C-H: CCOC=[C]C(C)C + [H], 110.0
C-H: CCO[C]=CC(C)C + [H], 109.1
C-H: [CH2]COC=CC(C)C + [H], 102.7
C-H: [CH2]C(C)C=COCC + [H], 101.8
C-C: [CH]=COCC + C[CH]C, 101.0
C-O: CC[O] + [CH]=CC(C)C, 100.3
C-H: C[CH]OC=CC(C)C + [H], 96.6
C-C: [CH3] + [CH2]OC=CC(C)C, 89.1
C-H: CCOC=C[C](C)C + [H], 83.9
C-C: C[CH]C=COCC + [CH3], 75.2
C-O: [CH2]C + CC(C)C=C[O], 62.7